# Bond strengths (computed, gas phase, 298.15 K, machine-learned potential, ±0.02 eV)

## C#CCn1cccn1

bond: radicals formed; bond dissociation enthalpy (eV)
C-C: [C]#C + [CH2]n1cccn1; 4.988
C-N: C#C[CH2] + C1=C[N]N=C1; 3.512
C-H: [C]#CCn1cccn1 + [H]; 5.794
C-H: C#C[CH]n1cccn1 + [H]; 3.544
C-H: C#CCn1[c]ccn1 + [H]; 5.199
C-H: C#CCn1c[c]cn1 + [H]; 5.205
C-H: C#CCn1cc[c]n1 + [H]; 5.099

## C#CCn1ccnc1

C-C: [C]#C + [CH2]n1ccnc1; 5.009
C-N: C#C[CH2] + C1=CN=C[N]1; 2.893
C-H: [C]#CCn1ccnc1 + [H]; 5.800
C-H: C#C[CH]n1ccnc1 + [H]; 3.574
C-H: C#CCn1[c]cnc1 + [H]; 5.222
C-H: C#CCn1c[c]nc1 + [H]; 5.085
C-H: C#CCn1[c]ncc1 + [H]; 5.071

## C#CN(C#N)C1CCC1

C-N: [C]#C + N#C[N]C1CCC1; 4.492
C-N: C#C[N]C1CCC1 + [C]#N; 4.032
C-N: C#C[N]C#N + [CH]1CCC1; 3.092
C-H: [C]#CN(C#N)C1CCC1 + [H]; 5.274
C-H: C#CN(C#N)[C]1CCC1 + [H]; 4.209
C-H: C#CN(C#N)C1[CH]CC1 + [H]; 4.389
C-H: C#CN(C#N)C1C[CH]C1 + [H]; 4.381

## C#CN1CCCCCC1

C-N: [C]#C + C1CCC[N]CC1; 4.947
C-H: [C]#CN1CCCCCC1 + [H]; 4.792
C-H: C#CN1[CH]CCCCC1 + [H]; 3.924
C-H: C#CN1C[CH]CCCC1 + [H]; 4.186
C-H: C#CN1CC[CH]CCC1 + [H]; 4.160

## C#CN1CCCSC1

C-N: [C]#C + C1C[N]CSC1; 4.870
C-H: [C]#CN1CCCSC1 + [H]; 4.914
C-H: C#CN1[CH]CCSC1 + [H]; 4.058
C-H: C#CN1C[CH]CSC1 + [H]; 4.319
C-H: C#CN1CC[CH]SC1 + [H]; 4.076
C-H: C#CN1[CH]SCCC1 + [H]; 3.877